Computed electron affinities of radicals (isolated molecules, 298.15 K, from a machine-learned potential, ±0.02 eV)

| radical | anion | electron affinity (eV) |
| --- | --- | --- |
| [C]#CC(N)C(=O)NCNC(C)=O | [C-]#CC(N)C(=O)NCNC(C)=O | 3.690 |
| C#C[C](N)C(=O)NCNC(C)=O | C#C[C-](N)C(=O)NCNC(C)=O | 1.524 |
| C#CC(N)C(=O)[N]CNC(C)=O | C#CC(N)C(=O)[N-]CNC(C)=O | 3.549 |
| C#CC(N)C(=O)NC[N]C(C)=O | C#CC(N)C(=O)NC[N-]C(C)=O | 3.240 |
| C#CC(N)C(=O)NCNC([CH2])=O | C#CC(N)C(=O)NCNC([CH2-])=O | 2.039 |
| [C]#CC(N)C(=O)NCOC | [C-]#CC(N)C(=O)NCOC | 3.666 |
| C#C[C](N)C(=O)NCOC | C#C[C-](N)C(=O)NCOC | 1.464 |
| C#CC([NH])C(=O)NCOC | C#CC([NH-])C(=O)NCOC | 1.929 |
| C#CC(N)C(=O)[N]COC | C#CC(N)C(=O)[N-]COC | 3.179 |
| [C]#CC(N)C(=O)NCS | [C-]#CC(N)C(=O)NCS | 3.717 |
| C#C[C](N)C(=O)NCS | C#C[C-](N)C(=O)NCS | 1.557 |
| C#CC(N)C(=O)[N]CS | C#CC(N)C(=O)[N-]CS | 3.401 |
| C#CC(N)C(=O)NC[S] | C#CC(N)C(=O)NC[S-] | 2.648 |
| [C]#CC(N)C(=O)NC[N+](=O)[O-] | [C-]#CC(N)C(=O)NC[N+](=O)[O-] | 3.880 |
| C#C[C](N)C(=O)NC[N+](=O)[O-] | C#C[C-](N)C(=O)NC[N+](=O)[O-] | 1.782 |
| C#CC(N)C(=O)[N]C[N+](=O)[O-] | C#CC(N)C(=O)[N-]C[N+](=O)[O-] | 3.825 |
| [C]#CC(N)C(=O)NCc1ccccc1 | [C-]#CC(N)C(=O)NCc1ccccc1 | 3.636 |
| C#C[C](N)C(=O)NCc1ccccc1 | C#C[C-](N)C(=O)NCc1ccccc1 | 1.390 |
| C#CC([NH])C(=O)NCc1ccccc1 | C#CC([NH-])C(=O)NCc1ccccc1 | 1.903 |
| C#CC(N)C(=O)[N]Cc1ccccc1 | C#CC(N)C(=O)[N-]Cc1ccccc1 | 3.193 |
| [C]#CCC(N)C(=O)NC | [C-]#CCC(N)C(=O)NC | 3.474 |
| C#CC[C](N)C(=O)NC | C#CC[C-](N)C(=O)NC | 1.124 |
| C#CCC([NH])C(=O)NC | C#CCC([NH-])C(=O)NC | 1.680 |
| C#CCC(N)C(=O)[N]C | C#CCC(N)C(=O)[N-]C | 2.874 |